Computed reaction enthalpies from bond strengths (gas phase, 298.15 K, bond dissociation enthalpies in kJ/mol, ±2 kJ/mol)

CC(CC#N)CCO + O → N#CCC(O)CCO + C
Broken: C-C in CC(CC#N)CCO 373.4, O-H in O 496.4
Formed: C-O in N#CCC(O)CCO 409.2, C-H in C 438.0
ΔH = 869.8 - 847.2 = 22.6 kJ/mol

CC(CC#N)CN(C)C + ClCl → Cl + CC(CC#N)CN(C)CCl
Broken: H-C in CC(CC#N)CN(C)C 389.0, Cl-Cl in ClCl 242.0
Formed: H-Cl in Cl 431.1, C-Cl in CC(CC#N)CN(C)CCl 342.3
ΔH = 631.0 - 773.4 = -142.4 kJ/mol

CC(CC#N)C[N+](=O)[O-] + Cl → N#CCC(Cl)C[N+](=O)[O-] + C
Broken: C-C in CC(CC#N)C[N+](=O)[O-] 377.6, Cl-H in Cl 431.1
Formed: C-Cl in N#CCC(Cl)C[N+](=O)[O-] 341.9, C-H in C 438.0
ΔH = 808.7 - 779.9 = 28.8 kJ/mol

CC(CC=O)CC(N)=O + S → CS + NC(=O)CCCC=O
Broken: C-C in CC(CC=O)CC(N)=O 366.6, S-H in S 380.5
Formed: C-S in CS 311.1, C-H in NC(=O)CCCC=O 410.5
ΔH = 747.1 - 721.6 = 25.5 kJ/mol

CC(CCN)CC(N)=O + ClCl → Cl + CC(Cl)(CCN)CC(N)=O
Broken: H-C in CC(CCN)CC(N)=O 393.8, Cl-Cl in ClCl 242.0
Formed: H-Cl in Cl 431.1, C-Cl in CC(Cl)(CCN)CC(N)=O 337.7
ΔH = 635.8 - 768.8 = -133.0 kJ/mol

CC(CCN)CN(C)C + C → CCCN + CCCN(C)C
Broken: C-C in CC(CCN)CN(C)C 366.8, C-H in C 438.0
Formed: C-C in CCCN 375.2, C-H in CCCN(C)C 411.2
ΔH = 804.8 - 786.4 = 18.4 kJ/mol